Calculated conformers (isolated molecules, atoms numbered as in the SMILES, hydrogens last, from a machine-learned potential, ±0.1 kcal/mol)

C#CC/C(=C/P(C)C)C1CC1

conformer	shape	ΔE (kcal/mol)
1	C2-C3-C4-C5 119°; C4-C5-P6-C7 60°; C3-C4-C9-C10 -138°	0.00
2	C2-C3-C4-C5 -121°; C4-C5-P6-C7 130°; C3-C4-C9-C10 134°	0.78
3	C2-C3-C4-C5 -122°; C4-C5-P6-C7 122°; C3-C4-C9-C10 136°	0.80
4	C2-C3-C4-C5 104°; C4-C5-P6-C7 117°; C3-C4-C9-C10 67°	1.60

C#CC/C(=C\P(C)C)C1CC1

conformer	shape	ΔE (kcal/mol)
1	C2-C3-C4-C5 117°; C4-C5-P6-C7 -125°; C3-C4-C9-C10 -159°	0.00
2	C2-C3-C4-C5 115°; C4-C5-P6-C7 145°; C3-C4-C9-C10 -85°	0.03
3	C2-C3-C4-C5 105°; C4-C5-P6-C7 -92°; C3-C4-C9-C10 -158°	0.17
4	C2-C3-C4-C5 107°; C4-C5-P6-C7 149°; C3-C4-C9-C10 162°	0.43
5	C2-C3-C4-C5 101°; C4-C5-P6-C7 155°; C3-C4-C9-C10 159°	0.45

CC/C=C\[C@@H](C=O)Oc1ccccc1

conformer	shape	ΔE (kcal/mol)
1	C1-C2-C3-C4 -113°; C3-C4-C5-C6 81°; C4-C5-C6-O7 -95°; C4-C5-O8-C9 172°; C5-O8-C9-C10 -1°	0.00
2	C1-C2-C3-C4 -110°; C3-C4-C5-C6 91°; C4-C5-C6-O7 -75°; C4-C5-O8-C9 75°; C5-O8-C9-C10 -1°	0.27
3	C1-C2-C3-C4 124°; C3-C4-C5-C6 82°; C4-C5-C6-O7 -96°; C4-C5-O8-C9 173°; C5-O8-C9-C10 180°	0.31
4	C1-C2-C3-C4 130°; C3-C4-C5-C6 79°; C4-C5-C6-O7 -97°; C4-C5-O8-C9 175°; C5-O8-C9-C10 -2°	0.32
5	C1-C2-C3-C4 123°; C3-C4-C5-C6 90°; C4-C5-C6-O7 -81°; C4-C5-O8-C9 75°; C5-O8-C9-C10 -1°	0.60

C[C@@H](O)/C=C/C(=O)O

conformer	shape	ΔE (kcal/mol)
1	C1-C2-O3-H13 -175°; C1-C2-C4-C5 -111°; C4-C5-C6-O7 2°; C5-C6-O8-H16 180°	0.00
2	C1-C2-O3-H13 -57°; C1-C2-C4-C5 -120°; C4-C5-C6-O7 1°; C5-C6-O8-H16 180°	0.30
3	C1-C2-O3-H13 -175°; C1-C2-C4-C5 -111°; C4-C5-C6-O7 -179°; C5-C6-O8-H16 -180°	0.38
4	C1-C2-O3-H13 66°; C1-C2-C4-C5 3°; C4-C5-C6-O7 -1°; C5-C6-O8-H16 -180°	1.32
5	C1-C2-O3-H13 55°; C1-C2-C4-C5 118°; C4-C5-C6-O7 2°; C5-C6-O8-H16 180°	1.55

C[C@@H](O)/C=C\C(=O)O

conformer	shape	ΔE (kcal/mol)
1	C1-C2-O3-H13 -167°; C1-C2-C4-C5 171°; C4-C5-C6-O7 14°; C5-C6-O8-H16 -179°; hydrogen bond O3-H···O7 2.00 Å	0.00
2	C1-C2-O3-H13 -168°; C1-C2-C4-C5 93°; C4-C5-C6-O7 -10°; C5-C6-O8-H16 180°	1.24
3	C1-C2-O3-H13 44°; C1-C2-C4-C5 87°; C4-C5-C6-O7 -9°; C5-C6-O8-H16 180°	2.04
4	C1-C2-O3-H13 -171°; C1-C2-C4-C5 159°; C4-C5-C6-O7 -161°; C5-C6-O8-H16 180°	2.61
5	C1-C2-O3-H13 -172°; C1-C2-C4-C5 98°; C4-C5-C6-O7 171°; C5-C6-O8-H16 -180°	2.76

C=CC[C@@](N)(O)OC(C)=O

conformer	shape	ΔE (kcal/mol)
1	C1-C2-C3-C4 134°; C2-C3-C4-N5 -58°; C3-C4-N5-H16 -55°; C3-C4-O6-H18 64°; C3-C4-O7-C8 -74°; hydrogen bond O6-H···O10 1.90 Å	0.00
2	C1-C2-C3-C4 103°; C2-C3-C4-N5 -179°; C3-C4-N5-H16 -67°; C3-C4-O6-H18 47°; C3-C4-O7-C8 69°; hydrogen bond N5-H···O10 2.21 Å	0.17
3	C1-C2-C3-C4 -107°; C2-C3-C4-N5 -56°; C3-C4-N5-H16 61°; C3-C4-O6-H18 179°; C3-C4-O7-C8 -174°; hydrogen bond N5-H···O10 2.28 Å; hydrogen bond O6-H···O10 2.08 Å	0.31
4	C1-C2-C3-C4 -121°; C2-C3-C4-N5 172°; C3-C4-N5-H16 60°; C3-C4-O6-H18 -174°; C3-C4-O7-C8 65°; hydrogen bond N5-H···O10 2.20 Å	0.35
5	C1-C2-C3-C4 -25°; C2-C3-C4-N5 -60°; C3-C4-N5-H16 173°; C3-C4-O6-H18 178°; C3-C4-O7-C8 -175°; hydrogen bond O6-H···O10 2.05 Å	1.01